Conformers (calculated, gas phase, atoms numbered as in the SMILES, hydrogens last, machine-learned potential, ±0.1 kcal/mol):

CP(C)N1CCCO1

conformer: shape | relative energy (kcal/mol)
- 1: C1-P2-N4-C5 178° | 0.00
- 2: C1-P2-N4-C5 -177° | 1.09
- 3: C1-P2-N4-C5 -66° | 3.53

CC(=O)N[C@@H]1CCN[C@@H](NC(=O)N[C@@]2(P(C)C)CCCCS2)C1

- 1: C1-C2-N4-C5 179°; C2-N4-C5-C6 -84°; N8-C9-N10-C11 -161°; C9-N10-C11-O12 12°; N10-C11-N13-C14 -167° | 0.00
- 2: C1-C2-N4-C5 -178°; C2-N4-C5-C6 -162°; N8-C9-N10-C11 -69°; C9-N10-C11-O12 -8°; N10-C11-N13-C14 175° | 0.26
- 3: C1-C2-N4-C5 13°; C2-N4-C5-C6 -151°; N8-C9-N10-C11 -173°; C9-N10-C11-O12 13°; N10-C11-N13-C14 39° | 0.80
- 4: C1-C2-N4-C5 -179°; C2-N4-C5-C6 -82°; N8-C9-N10-C11 -161°; C9-N10-C11-O12 15°; N10-C11-N13-C14 -176°; N4 on C5 equatorial; N10 on C9 axial; N13 on C14 equatorial; P15 on C14 axial | 1.21
- 5: C1-C2-N4-C5 180°; C2-N4-C5-C6 -78°; N8-C9-N10-C11 -168°; C9-N10-C11-O12 -10°; N10-C11-N13-C14 -163° | 2.30